Conformers (computed, gas phase, atoms numbered as in the SMILES, hydrogens last, ±0.1 kcal/mol)

**C=C[C@@H]1CCC[C@H](CO)C1**

conformer	shape	energy above the lowest (kcal/mol)
1	C1-C2-C3-C4 -119°; C6-C7-C8-O9 61°; C7-C8-O9-H24 180°; C2 on C3 equatorial; C8 on C7 equatorial	0.00
2	C1-C2-C3-C4 -120°; C6-C7-C8-O9 173°; C7-C8-O9-H24 68°; C2 on C3 equatorial; C8 on C7 equatorial	0.03
3	C1-C2-C3-C4 -119°; C6-C7-C8-O9 60°; C7-C8-O9-H24 64°; C2 on C3 equatorial; C8 on C7 equatorial	0.08
4	C1-C2-C3-C4 -118°; C6-C7-C8-O9 175°; C7-C8-O9-H24 180°; C2 on C3 equatorial; C8 on C7 equatorial	0.09
5	C1-C2-C3-C4 121°; C6-C7-C8-O9 177°; C7-C8-O9-H24 -64°; C2 on C3 equatorial; C8 on C7 equatorial	0.42

**C=C[C@@H](OC(=O)CCF)c1ccc(OC)cc1**

conformer	shape	energy above the lowest (kcal/mol)
1	C1-C2-C3-O4 0°; C2-C3-O4-C5 -154°; C3-O4-C5-O6 3°; O4-C5-C7-C8 -148°; C5-C7-C8-F9 70°	0.00
2	C1-C2-C3-O4 -136°; C2-C3-O4-C5 -154°; C3-O4-C5-O6 3°; O4-C5-C7-C8 -147°; C5-C7-C8-F9 70°	0.07
3	C1-C2-C3-O4 0°; C2-C3-O4-C5 -150°; C3-O4-C5-O6 1°; O4-C5-C7-C8 156°; C5-C7-C8-F9 -71°	0.08
4	C1-C2-C3-O4 4°; C2-C3-O4-C5 -154°; C3-O4-C5-O6 3°; O4-C5-C7-C8 -36°; C5-C7-C8-F9 -62°	0.36
5	C1-C2-C3-O4 121°; C2-C3-O4-C5 -156°; C3-O4-C5-O6 4°; O4-C5-C7-C8 -171°; C5-C7-C8-F9 -179°	0.54

**Nc1ccc([C@@H](C=O)/C=C/[N+](=O)[O-])cc1**

conformer	shape	energy above the lowest (kcal/mol)
1	H16-N1-C2-C3 -158°; C4-C5-C6-C7 125°; C5-C6-C7-O8 123°; C5-C6-C9-C10 10°; C9-C10-N11-O12 179°	0.00
2	H16-N1-C2-C3 158°; C4-C5-C6-C7 125°; C5-C6-C7-O8 114°; C5-C6-C9-C10 116°; C9-C10-N11-O12 -177°	0.51
3	H16-N1-C2-C3 -26°; C4-C5-C6-C7 124°; C5-C6-C7-O8 116°; C5-C6-C9-C10 114°; C9-C10-N11-O12 2°	0.60

**FC(F)(F)[C@@H]1CCC[C@@H]1c1ccccc1**

conformer	shape	energy above the lowest (kcal/mol)
1	F1-C2-C5-C6 174°; C8-C9-C10-C11 146°	0.00
2	F1-C2-C5-C6 64°; C8-C9-C10-C11 147°	0.13

**FC(F)(F)[C@@H]1CCC[C@H]1c1ccccc1**

conformer	shape	energy above the lowest (kcal/mol)
1	F1-C2-C5-C6 175°; C8-C9-C10-C11 -122°	0.00
2	F1-C2-C5-C6 60°; C8-C9-C10-C11 47°	0.72
3	F1-C2-C5-C6 -62°; C8-C9-C10-C11 -153°	1.60